Computed conformers (gas phase, atoms numbered as in the SMILES, hydrogens last, from a machine-learned potential, ±0.1 kcal/mol)

N#CCC/C(CC(=O)O)=N/O

conformer,shape,energy above the lowest (kcal/mol)
1,C2-C3-C4-C5 73°; C3-C4-C5-C6 -64°; C4-C5-C6-C7 98°; C5-C6-C7-O8 -12°; C6-C7-O9-H18 177°,0.00
2,C2-C3-C4-C5 -180°; C3-C4-C5-C6 -176°; C4-C5-C6-C7 85°; C5-C6-C7-O8 -12°; C6-C7-O9-H18 178°,0.46
3,C2-C3-C4-C5 -62°; C3-C4-C5-C6 91°; C4-C5-C6-C7 74°; C5-C6-C7-O8 -7°; C6-C7-O9-H18 179°,1.17
4,C2-C3-C4-C5 179°; C3-C4-C5-C6 127°; C4-C5-C6-C7 -69°; C5-C6-C7-O8 2°; C6-C7-O9-H18 -180°,1.41

19
N#CCC/C(CC(=O)O)=N/O conformer 1, 0.00 kcal/mol
N -0.060 1.067 2.876
C -0.833 0.777 2.066
C -1.781 0.453 1.000
C -1.350 1.023 -0.362
C -0.198 0.288 -0.976
C 1.155 0.269 -0.331
C 1.365 -0.992 0.470
O 0.509 -1.783 0.765
O 2.647 -1.119 0.847
N -0.456 -0.333 -2.064
O 0.670 -1.014 -2.541
H -1.876 -0.630 0.943
H -2.748 0.871 1.278
H -1.097 2.078 -0.245
H -2.191 0.950 -1.048
H 1.276 1.109 0.354
H 1.938 0.330 -1.084
H 2.695 -1.915 1.392
H 0.334 -1.428 -3.339

19
N#CCC/C(CC(=O)O)=N/O conformer 2, 0.46 kcal/mol
N 1.781 4.128 -0.871
C 1.757 2.980 -0.737
C 1.698 1.531 -0.548
C 0.389 1.126 0.124
C 0.268 -0.349 0.348
C -1.015 -0.876 0.915
C -2.034 -1.115 -0.171
O -1.946 -0.736 -1.308
O -3.096 -1.793 0.300
N 1.254 -1.087 0.015
O 0.986 -2.445 0.236
H 2.551 1.218 0.052
H 1.793 1.042 -1.515
H 0.286 1.641 1.082
H -0.455 1.441 -0.493
H -1.447 -0.151 1.608
H -0.857 -1.803 1.458
H -3.711 -1.886 -0.438
H 1.798 -2.863 -0.057

19
N#CCC/C(CC(=O)O)=N/O conformer 3, 1.17 kcal/mol
N -1.578 -1.939 -2.080
C -1.913 -1.028 -1.451
C -2.280 0.136 -0.645
C -1.059 0.955 -0.204
C -0.120 0.175 0.674
C 1.009 -0.601 0.067
C 2.107 0.316 -0.408
O 2.063 1.518 -0.426
O 3.170 -0.386 -0.839
N -0.366 0.239 1.926
O 0.540 -0.507 2.689
H -2.953 0.758 -1.234
H -2.826 -0.211 0.232
H -1.418 1.816 0.355
H -0.518 1.322 -1.075
H 0.661 -1.169 -0.799
H 1.428 -1.311 0.774
H 3.822 0.261 -1.137
H 0.231 -0.345 3.582

19
N#CCC/C(CC(=O)O)=N/O conformer 4, 1.41 kcal/mol
N -1.605 3.220 -2.573
C -1.480 2.462 -1.709
C -1.284 1.506 -0.621
C 0.199 1.175 -0.433
C 0.411 0.208 0.704
C 1.198 -1.042 0.459
C 0.440 -1.984 -0.441
O -0.634 -1.765 -0.935
O 1.123 -3.123 -0.641
N -0.119 0.523 1.821
O 0.112 -0.437 2.814
H -1.832 0.592 -0.846
H -1.691 1.926 0.296
H 0.588 0.739 -1.351
H 0.760 2.091 -0.244
H 1.432 -1.557 1.387
H 2.143 -0.804 -0.033
H 0.584 -3.671 -1.225
H -0.343 -0.060 3.570

N#CCC/C(CC(=O)O)=N\O

conformer,shape,energy above the lowest (kcal/mol)
1,C2-C3-C4-C5 -61°; C3-C4-C5-C6 102°; C4-C5-C6-C7 66°; C5-C6-C7-O8 -6°; C6-C7-O9-H18 179°,0.00
2,C2-C3-C4-C5 -179°; C3-C4-C5-C6 -113°; C4-C5-C6-C7 63°; C5-C6-C7-O8 0°; C6-C7-O9-H18 -180°,0.26
3,C2-C3-C4-C5 178°; C3-C4-C5-C6 -102°; C4-C5-C6-C7 -66°; C5-C6-C7-O8 0°; C6-C7-O9-H18 180°,1.50
4,C2-C3-C4-C5 -61°; C3-C4-C5-C6 102°; C4-C5-C6-C7 78°; C5-C6-C7-O8 150°; C6-C7-O9-H18 -179°,1.70

19
N#CCC/C(CC(=O)O)=N\O conformer 1, 0.00 kcal/mol
N 1.164 -2.953 0.540
C 0.413 -2.252 1.069
C -0.537 -1.319 1.676
C -0.960 -0.229 0.680
C 0.213 0.591 0.227
C 0.838 0.357 -1.113
C -0.097 0.694 -2.244
O -1.253 1.010 -2.134
O 0.525 0.592 -3.432
N 0.773 1.492 0.941
O 0.144 1.616 2.191
H -1.408 -1.881 2.009
H -0.073 -0.865 2.550
H -1.680 0.422 1.170
H -1.443 -0.678 -0.184
H 1.128 -0.691 -1.222
H 1.743 0.953 -1.212
H -0.131 0.810 -4.106
H 0.640 2.332 2.594

19
N#CCC/C(CC(=O)O)=N\O conformer 2, 0.26 kcal/mol
N 2.218 -3.310 1.325
C 1.811 -2.237 1.183
C 1.281 -0.892 0.969
C 0.675 -0.768 -0.437
C 0.132 0.606 -0.710
C -1.339 0.830 -0.878
C -2.135 0.512 0.360
O -1.688 0.119 1.405
O -3.446 0.724 0.159
N 0.855 1.646 -0.885
O 2.219 1.345 -0.774
H 0.521 -0.687 1.719
H 2.089 -0.174 1.091
H 1.445 -0.988 -1.176
H -0.122 -1.501 -0.548
H -1.729 0.209 -1.687
H -1.526 1.867 -1.153
H -3.891 0.505 0.988
H 2.630 2.194 -0.952

19
N#CCC/C(CC(=O)O)=N\O conformer 3, 1.50 kcal/mol
N -2.938 3.075 -0.662
C -2.326 2.111 -0.844
C -1.536 0.899 -1.048
C -0.261 0.910 -0.190
C 0.508 -0.363 -0.383
C 0.450 -1.444 0.648
C 1.088 -1.025 1.948
O 1.588 0.044 2.172
O 1.027 -2.016 2.857
N 1.210 -0.632 -1.417
O 1.183 0.424 -2.339
H -2.160 0.040 -0.800
H -1.270 0.824 -2.101
H -0.518 1.028 0.860
H 0.360 1.755 -0.479
H 0.955 -2.337 0.284
H -0.585 -1.724 0.863
H 1.452 -1.680 3.657
H 1.774 0.109 -3.027

19
N#CCC/C(CC(=O)O)=N\O conformer 4, 1.70 kcal/mol
N 1.281 2.726 -1.338
C 1.507 1.592 -1.335
C 1.726 0.145 -1.306
C 0.469 -0.596 -0.824
C 0.098 -0.189 0.574
C -1.022 0.777 0.830
C -2.405 0.182 0.720
O -3.360 0.561 1.339
O -2.472 -0.824 -0.180
N 0.720 -0.587 1.618
O 1.763 -1.467 1.287
H 1.993 -0.183 -2.309
H 2.562 -0.071 -0.645
H -0.362 -0.392 -1.494
H 0.673 -1.664 -0.844
H -0.968 1.599 0.111
H -0.933 1.199 1.826
H -3.391 -1.121 -0.182
H 2.121 -1.687 2.150